Electron affinities of radicals, calculated (gas phase, 298.15 K, ±0.5 kcal/mol)

radical: anion, electron affinity (kcal/mol)
- COC1CCC([NH])CC1: COC1CCC([NH-])CC1, 21.5
- CN1CCC(C[NH])CC1=O: CN1CCC(C[NH-])CC1=O, 25.5
- CN1CCC(CN)[CH]C1=O: CN1CCC(CN)[CH-]C1=O, 36.4